**Heats of reaction (computed, gas phase, 298.15 K, from a machine-learned potential, ±3 kJ/mol)**

reaction: reaction enthalpy (kJ/mol)
- CNS(=O)(=O)CC#N + O (water) -> CNS(=O)(=O)CC(N)=O: -93.7
- CNS(=O)(=O)CC#N + ClCl (chlorine) -> CNS(=O)(=O)C(Cl)C#N + Cl (hydrogen chloride): -85.2
- CNS(=O)(=O)CC#N + C (methane) -> CC#N (acetonitrile) + CNS(C)(=O)=O: -14.3
- CNS(=O)(=O)CC#N + ClCl (chlorine) -> N#CCS(=O)(=O)NCCl + Cl (hydrogen chloride): -125.0
- C=CCCC(C=C)C=O + C=CC=C (1,3-butadiene) -> C=CC(C=O)CCC1CC=CCC1: -161.6
- C=CCCC(C=C)C=O + Cl (hydrogen chloride) -> C=CC(C=O)CCCCCl: -60.2
- C=CCCC(C=C)C=O + [H][H] (hydrogen) -> C=CCCC(C=C)CO: -76.0
- C=CCCC(C=C)C=O + C=CC=C (1,3-butadiene) -> C=CCCC(C=O)C1CC=CCC1: -162.6